# Reaction thermochemistry (calculated, gas phase, 298.15 K, ±0.4 to 0.9 kcal/mol)

reaction: heat of reaction (kcal/mol); Gibbs energy of reaction (kcal/mol); log10 K
CSCC(N)O + methane, C → CCSC + NCO: 9.0; 6.5; -4.8
CSCC(N)O + methane, C → CC(N)O + dimethyl sulfide, CSC: 4.8; 3.0; -2.2
CSCC(N)O + chlorine, ClCl → NC(O)CSCCl + hydrogen chloride, Cl: -26.8; -25.9; 19.0
CSCC(N)O + hydrogen peroxide, OO → CS(=O)CC(N)O + water, O: -53.3; -51.4; 37.7
C[Si](C)(C)C(N)CB(O)O + chlorine, ClCl → C[Si](C)(CCl)C(N)CB(O)O + hydrogen chloride, Cl: -25.0; -25.1; 18.4
C[Si](C)(C)C(N)CB(O)O + methane, C → CB(O)O + CC(N)[Si](C)(C)C: 5.7; 1.5; -1.1
C[Si](C)(C)C(N)CB(O)O + methane, C → CCB(O)O + C[Si](C)(C)CN: 9.5; 5.3; -3.9
C[Si](C)(C)C(N)CB(O)O + chlorine, ClCl → C[Si](C)(C)C(N)(Cl)CB(O)O + hydrogen chloride, Cl: -37.4; -36.6; 26.9
C[Si](C)(C)CC(N)CC(=O)O + methanol, CO → COC(=O)CC(N)C[Si](C)(C)C + water, O: -3.5; -3.1; 2.3
C[Si](C)(C)CC(N)CC(=O)O → CC(N)C[Si](C)(C)C + carbon dioxide, O=C=O: -5.2; -17.2; 12.6
C[Si](C)(C)CC(N)CC(=O)O + chlorine, ClCl → C[Si](C)(C)CC(N)(Cl)CC(=O)O + hydrogen chloride, Cl: -35.0; -34.6; 25.4
C[Si](C)(C)CC(N)CC(=O)O + methane, C → CC[Si](C)(C)C + NCCC(=O)O: 6.8; 2.6; -1.9
C[Si](C)(C)CCN + chlorine, ClCl → C[Si](C)(CCl)CCN + hydrogen chloride, Cl: -27.0; -26.3; 19.3
C[Si](C)(C)CCN + methane, C → ethylamine, CCN + C[Si](C)(C)C: 0.3; -0.6; 0.4
C[Si](C)(C)CCN + chlorine, ClCl → C[Si](C)(C)CC(N)Cl + hydrogen chloride, Cl: -37.3; -36.8; 26.9
C[Si](C)(C)CCN + methane, C → CC[Si](C)(C)C + methylamine, CN: 5.3; 2.8; -2.0
Cc1ccc(C(N)C[N+](=O)[O-])cc1 + chlorine, ClCl → Cc1ccc(C(N)C(Cl)[N+](=O)[O-])cc1 + hydrogen chloride, Cl: -25.6; -24.8; 18.2
Cc1ccc(C(N)C[N+](=O)[O-])cc1 + nitric acid, O[N+](=O)[O-] → Cc1ccc(C(N)C[N+](=O)[O-])c([N+](=O)[O-])c1 + water, O: -28.3; -26.3; 19.3
Cc1ccc(C(N)C[N+](=O)[O-])cc1 + chlorine, ClCl → Cc1ccc(C(N)C[N+](=O)[O-])c(Cl)c1 + hydrogen chloride, Cl: -29.4; -28.4; 20.8
Cc1ccc(C(N)C[N+](=O)[O-])cc1 + 3 hydrogen, [H][H] → Cc1ccc(C(N)CN)cc1 + 2 water, O: -103.9; -100.6; 73.7
Cc1ccc(C(N)C[SiH3])cc1 + methane, C → CC[SiH3] + Cc1ccc(CN)cc1: 6.8; 3.8; -2.8
Cc1ccc(C(N)C[SiH3])cc1 + methane, C → Cc1ccc(C)cc1 + NCC[SiH3]: 5.7; 3.0; -2.2
Cc1ccc(C(N)C[SiH3])cc1 + chlorine, ClCl → Cc1ccc(C(N)C[SiH3])c(Cl)c1 + hydrogen chloride, Cl: -29.4; -28.5; 20.9
Cc1ccc(C(N)C[SiH3])cc1 + chlorine, ClCl → Cc1ccc(C(N)C([SiH3])Cl)cc1 + hydrogen chloride, Cl: -29.0; -28.2; 20.7
N#CC(N)CBr + chlorine, ClCl → N#CC(N)C(Cl)Br + hydrogen chloride, Cl: -24.9; -24.3; 17.8
N#CC(N)CBr → C=C(N)C#N + hydrogen bromide, Br: 10.2; -0.4; 0.3
N#CC(N)CBr + methane, C → hydrogen cyanide, C#N + CC(N)CBr: 4.6; 4.4; -3.2
N#CC(N)CBr + water, O → NC(=O)C(N)CBr: -22.7; -11.2; 8.2
N#CC(N)CC1CC1 + water, O → NC(=O)C(N)CC1CC1: -19.8; -8.4; 6.2
N#CC(N)CC1CC1 + chlorine, ClCl → N#CC(N)CC1(Cl)CC1 + hydrogen chloride, Cl: -29.8; -29.1; 21.3
N#CC(N)CC1CC1 + methane, C → hydrogen cyanide, C#N + CC(N)CC1CC1: 8.0; 7.7; -5.6
N#CC(N)CC1CC1 + hydrogen, [H][H] → CC(C)CC(N)C#N: -36.9; -29.3; 21.4